Geometry, computed (isolated molecules, Å, at the energy minimum)

C=C[C@@H]1CN[C@@]2(C(=O)Oc3cccnn3)CCCC[C@@H]2C1, C16H21N3O2

42
C=C[C@@H]1CN[C@@]2(C(=O)Oc3cccnn3)CCCC[C@@H]2C1 C16H21N3O2
H 4.5132 3.6587 0.7051
H -3.1785 1.4116 -2.1752
O 1.8042 0.3451 -0.8248
H -0.5236 -2.3292 3.1002
H -1.7463 -4.2964 3.8305
H -2.0696 -2.7886 0.4792
H -1.2043 -0.1997 1.8420
H -1.3295 -0.2448 -2.8605
H -1.7363 1.9562 0.4607
H 0.7100 -1.7277 -1.5129
C -1.8798 -3.8985 2.8350
C -0.4957 -0.2072 -0.9145
H 2.2755 2.9124 -0.2133
H -3.3702 1.3493 0.2628
H -2.7383 2.9882 -1.5413
N -0.1534 -1.6229 -0.9940
H 0.3505 0.2822 -2.8389
C -0.0157 -2.2493 0.3202
C -1.8547 -0.0879 -0.2103
C -1.3495 -2.2084 1.0631
C -0.6071 0.3748 -2.3251
C -2.4259 1.9440 -1.5862
H 6.2426 1.8747 1.0828
H -1.1480 2.2109 -3.3112
C -1.2150 -2.8205 2.4213
H -2.5768 -4.4092 2.1830
C 3.0846 2.2275 -0.0164
H -2.5245 -0.6699 -0.8543
H 0.7559 -1.7668 0.9416
C -1.8441 -0.7613 1.1575
C 4.3005 2.6237 0.4834
O 0.5385 1.1959 0.8364
H -2.8525 -0.7476 1.5764
C 0.6132 0.5473 -0.1685
N 3.8773 -0.0430 -0.0364
C -1.0789 1.8249 -2.2937
H -0.3396 2.4449 -1.7754
C 5.2632 1.6341 0.6951
C 2.9466 0.8605 -0.2554
C -2.3731 1.3472 -0.1823
H 0.2930 -3.2830 0.1709
N 5.0621 0.3476 0.4435

Rotational constants (GHz): 0.439, 0.227, 0.173

C=C[C@@H]1CN[C@]2(C(=O)Oc3cccnn3)CCCC[C@H]2C1, C16H21N3O2

42
C=C[C@@H]1CN[C@]2(C(=O)Oc3cccnn3)CCCC[C@H]2C1 C16H21N3O2
H -1.2765 -0.7228 -2.0977
H 0.7600 -0.4849 -3.4396
C -1.1079 -1.7374 0.9375
H 0.3430 -2.5709 -2.0759
C 2.1769 2.3655 2.3089
H -0.2062 -1.5899 1.5510
C -2.0169 -3.1345 -0.9235
H -1.6074 -5.2022 -0.8907
H 0.6983 2.0257 -3.6332
C 0.0043 1.4864 -2.9875
H -1.5757 2.1960 0.0212
C -1.3019 1.5858 -0.8407
H -1.9606 0.0976 1.1993
H 0.5450 2.6297 -1.2430
C -2.2885 -4.4129 -1.1836
C 3.0100 2.6097 3.3727
O 0.1311 1.2911 1.6110
H -2.2235 1.3212 -1.3634
H 1.5822 0.3031 -2.1043
C -0.6783 0.2714 -0.3679
N 1.6031 1.2703 4.7841
C -0.7716 -2.6727 -0.2254
H -1.8645 -2.1897 1.5774
C 0.1987 -1.9604 -1.1825
C 2.6722 2.0330 4.5993
H 3.2807 2.1846 5.4793
C -0.3150 -0.5835 -1.5911
H -0.8417 3.2689 -2.1008
H 3.8934 3.2228 3.2745
N -1.6473 -0.4763 0.4265
H -0.2679 -3.5523 0.1824
N 0.7937 1.0248 3.7489
C 0.6052 0.1487 -2.5638
H 1.1709 -1.8548 -0.6979
H -3.1951 -4.7051 -1.6938
C 1.0751 1.5548 2.5785
C -0.3659 2.3420 -1.7788
H 2.3481 2.7598 1.3197
O 1.6965 0.3184 0.3121
H -2.7226 -2.3664 -1.2184
C 0.5468 0.6028 0.4948
H -0.9000 1.3024 -3.5753

Rotational constants (GHz): 0.526, 0.210, 0.171

N#C[C@@]12C[C@H](O)[C@@H](Br)[C@@H]1CCN2, C8H11BrN2O

23
N#C[C@@]12C[C@H](O)[C@@H](Br)[C@@H]1CCN2 C8H11BrN2O
O -1.6434 -2.3269 1.5359
H -0.0493 0.0543 -2.6354
H 0.3335 -2.5634 -0.5285
C 0.3851 0.5852 0.5543
C 1.8953 -0.5990 -1.0466
H -1.1877 -1.7119 -0.8480
H 1.2909 0.5253 1.1556
H -0.8456 2.3394 0.2520
C 0.1487 1.9896 -0.0221
H 1.2825 1.9300 -1.8718
H -1.7929 -2.2274 2.4804
C -0.2444 -1.6706 -0.3057
H -1.7295 0.2319 0.8782
Br -0.8665 0.5379 3.1681
C -0.7705 -0.0344 1.3185
N 2.9975 -0.7607 -1.3625
H 0.3414 -1.8020 1.7734
H -0.3903 2.4729 -2.0977
C 0.4826 -0.3615 -0.6848
C -0.5424 -1.5301 1.1852
C 0.2474 1.7938 -1.5375
N -0.2150 0.4147 -1.7043
H 0.8725 2.7130 0.3432

Rotational constants (GHz): 1.115, 0.464, 0.396